## Bond lengths and angles of N#C[C@@]1(/C=N\[C@@H]2C[C@@H]3C[C@]3(Cl)[C@@H]2O)CC[C@@H](OC(F)(F)F)CO1 (computed, gas phase, atoms numbered as in the SMILES, hydrogens last)

bond: length (Å)
- N1#C2: 1.157
- C2-C3: 1.485
- C3-C4: 1.531
- C4=N5: 1.264
- N5-C6: 1.448
- C6-C7: 1.538
- C7-C8: 1.520
- C8-C9: 1.510
- C9-C10: 1.490
- C10-Cl11: 1.752
- C10-C12: 1.525
- C12-O13: 1.411
- C3-C14: 1.530
- C14-C15: 1.524
- C15-C16: 1.514
- C16-O17: 1.440
- O17-C18: 1.339
- C18-F19: 1.317
- C18-F20: 1.340
- C18-F21: 1.338
- C16-C22: 1.519
- C22-O23: 1.425
- O23-C3: 1.415
- C12-C6: 1.542
- C10-C8: 1.507
- C4-H24: 1.088
- C6-H25: 1.092
- C7-H26: 1.091
- C7-H27: 1.087
- C8-H28: 1.079
- C9-H29: 1.080
- C9-H30: 1.079
- C12-H31: 1.091
- O13-H32: 0.965
- C14-H33: 1.092
- C14-H34: 1.090
- C15-H35: 1.089
- C15-H36: 1.092
- C16-H37: 1.091
- C22-H38: 1.095
- C22-H39: 1.086

angle: value (degrees)
- N1-C2-C3: 178.3
- C2-C3-C4: 109.1
- C2-C3-C14: 109.2
- C2-C3-O23: 110.5
- C4-C3-C14: 109.9
- C4-C3-O23: 107.5
- C14-C3-O23: 110.6
- C3-C4-N5: 128.0
- C4-N5-C6: 122.7
- N5-C6-C7: 112.5
- N5-C6-C12: 109.8
- C7-C6-C12: 104.3
- C6-C7-C8: 103.3
- C7-C8-C9: 117.8